# Reaction thermochemistry (calculated, isolated molecules, 298.15 K, ±0.6 kcal/mol)

reaction: type; ΔH (kcal/mol); Gibbs energy of reaction (kcal/mol); log10 K
- Oc1cc(Cl)n[nH]1 + Br ⇌ Oc1cc(Br)n[nH]1 + Cl: reverse of the exchange of bromine for chlorine; -0.8; -0.8; 0.6
- Oc1[nH]nc(Br)c1Cl + Cl ⇌ Oc1cc(Br)n[nH]1 + ClCl: reverse of the chlorination of the aromatic ring; 25.9; 25.4; -18.6
- O=[N+]([O-])c1c(Br)n[nH]c1O + O ⇌ Oc1cc(Br)n[nH]1 + O[N+](=O)[O-]: reverse of the nitration of the aromatic ring with nitric acid; 31.2; 29.0; -21.3
- CP(C)CC(N)(O)c1ccc([N+](=O)[O-])o1 + O ⇌ CP(C)CC(N)(O)c1ccco1 + O[N+](=O)[O-]: reverse of the nitration of the aromatic ring with nitric acid; 26.2; 25.0; -18.3
- CP(C)CC(N)(O)c1ccc(Cl)o1 + Cl ⇌ CP(C)CC(N)(O)c1ccco1 + ClCl: reverse of the chlorination of the aromatic ring; 26.6; 26.0; -19.1
- CP(C)C(Cl)C(N)(O)c1ccco1 + Cl ⇌ CP(C)CC(N)(O)c1ccco1 + ClCl: reverse of the chlorination of a saturated carbon; 28.0; 27.4; -20.1
- CP(C)CC(N)O + Cc1ccco1 ⇌ CP(C)CC(N)(O)c1ccco1 + C: reverse of the exchange of groups with methane; -4.8; -1.4; 1.0
- N#Cc1ccc(Br)cc1Cl + Cl ⇌ N#Cc1ccc(Br)cc1 + ClCl: reverse of the chlorination of the aromatic ring; 26.7; 26.6; -19.5
- N#Cc1ccc(Br)c(Cl)c1 + Cl ⇌ N#Cc1ccc(Br)cc1 + ClCl: reverse of the chlorination of the aromatic ring; 26.2; 26.0; -19.1
- NC(=O)c1ccc(Br)cc1 ⇌ N#Cc1ccc(Br)cc1 + O: reverse of the addition of water to the C≡N bond; 18.0; 7.1; -5.2
- N#Cc1ccc(Cl)cc1 + Br ⇌ N#Cc1ccc(Br)cc1 + Cl: reverse of the exchange of bromine for chlorine; -1.0; -1.0; 0.7
- COc1cc(C(C)=NO)n[nH]1 + O ⇌ COc1cc(C(C)=O)n[nH]1 + NO: reverse of the oxime formation; 10.8; 9.1; -6.7
- CN=C(C)c1cc(OC)[nH]n1 + O ⇌ COc1cc(C(C)=O)n[nH]1 + CN: reverse of the imine formation with methylamine; 0.9; -0.3; 0.2
- COc1cc(C(=O)CCl)n[nH]1 + Cl ⇌ COc1cc(C(C)=O)n[nH]1 + ClCl: reverse of the chlorination of a saturated carbon; 24.3; 23.5; -17.2
- CC=O + COc1cc(C)n[nH]1 ⇌ COc1cc(C(C)=O)n[nH]1 + C: reverse of the exchange of groups with methane; -10.8; -8.6; 6.3
- CC(CS(=O)(=O)O)=NO + O ⇌ CC(=O)CS(=O)(=O)O + NO: reverse of the oxime formation; 10.7; 8.6; -6.3
- CC(O)CS(=O)(=O)O ⇌ CC(=O)CS(=O)(=O)O + [H][H]: reverse of the hydrogenation of the C=O bond; 16.7; 7.5; -5.5
- CC=O + CCS(=O)(=O)O ⇌ CC(=O)CS(=O)(=O)O + C: reverse of the exchange of groups with methane; -8.5; -5.7; 4.1
- CC(=O)C(Cl)S(=O)(=O)O + Cl ⇌ CC(=O)CS(=O)(=O)O + ClCl: reverse of the chlorination of a saturated carbon; 21.2; 20.3; -14.9
- CC(O)C(Br)CO ⇌ CC(=O)C(Br)CO + [H][H]: reverse of the hydrogenation of the C=O bond; 15.3; 5.5; -4.0
- O=C(CCl)C(Br)CO + Cl ⇌ CC(=O)C(Br)CO + ClCl: reverse of the chlorination of a saturated carbon; 24.1; 23.0; -16.9
- CC(O)(O)C(Br)CO ⇌ CC(=O)C(Br)CO + O: reverse of the hydration of the carbonyl group; 6.9; -5.8; 4.3
- CC(=O)C(Cl)CO + Br ⇌ CC(=O)C(Br)CO + Cl: reverse of the exchange of bromine for chlorine; -2.4; -2.5; 1.8